## Acidities (computed, gas phase, 298.15 K, ±0.5 kcal/mol)

### CC(C)COCCCO

ion formed: atom; deprotonation enthalpy (kcal/mol)
CC(C)COCCC[O-]: O; 375.9

### CSCC=CC(=O)CS

CSCC=CC(=O)C[S-]: S; 338.5
CSCC=CC(=O)[CH-]S: C; 345.1